**Calculated bonds broken and formed (isolated molecules, 298.15 K, bond dissociation enthalpies in kcal/mol, machine-learned potential, ±0.5 kcal/mol)**

CC1CCN(CN)C1 + methane (C) -> ethane (CC) + NCN1CCCC1; broken C-C in CC1CCN(CN)C1 87.2, C-H in methane (C) 104.7; formed C-C in ethane (CC) 90.0, C-H in NCN1CCCC1 97.5; ΔH 191.9 - 187.5 = 4.4 kcal/mol

OCCc1nnc[nH]1 + chlorine (ClCl) -> OC(Cl)Cc1nnc[nH]1 + hydrogen chloride (Cl); broken C-H in OCCc1nnc[nH]1 94.8, Cl-Cl in chlorine (ClCl) 57.8; formed C-Cl in OC(Cl)Cc1nnc[nH]1 84.0, H-Cl in hydrogen chloride (Cl) 103.0; ΔH 152.6 - 187.0 = -34.4 kcal/mol

CCC1CC(CC)C(=O)O1 + hydrogen peroxide (OO) -> methanol (CO) + CCC1CC(CO)OC1=O; broken C-C in CCC1CC(CC)C(=O)O1 91.0, O-O in hydrogen peroxide (OO) 50.1; formed C-O in methanol (CO) 91.8, C-O in CCC1CC(CO)OC1=O 96.4; ΔH 141.1 - 188.2 = -47.1 kcal/mol

CN(CCc1ccccc1)C(=O)CCl + hydrogen peroxide (OO) -> OCCl + CN(CCc1ccccc1)C(=O)O; broken C-C in CN(CCc1ccccc1)C(=O)CCl 81.9, O-O in hydrogen peroxide (OO) 50.1; formed C-O in OCCl 94.6, C-O in CN(CCc1ccccc1)C(=O)O 107.8; ΔH 132.0 - 202.4 = -70.4 kcal/mol

CC(CS(C)(=O)=O)c1ccccc1 + hydrogen chloride (Cl) -> chlorobenzene (Clc1ccccc1) + CCCS(C)(=O)=O; broken C-C in CC(CS(C)(=O)=O)c1ccccc1 100.4, Cl-H in hydrogen chloride (Cl) 103.0; formed C-Cl in chlorobenzene (Clc1ccccc1) 96.9, C-H in CCCS(C)(=O)=O 97.1; ΔH 203.4 - 194.0 = 9.4 kcal/mol